Conformers (computed, isolated molecules, atoms numbered as in the SMILES, hydrogens last, from a machine-learned potential, ±0.4 kJ/mol)

CN(C/C=N\O)[C@@H]1CS1

conformer: shape | energy above the lowest (kJ/mol)
- 1: C1-N2-C3-C4 -71°; N2-C3-C4-N5 167°; C4-N5-O6-H16 -179°; C1-N2-C7-C8 28° | 0.0
- 2: C1-N2-C3-C4 62°; N2-C3-C4-N5 -104°; C4-N5-O6-H16 -179°; C1-N2-C7-C8 31° | 4.3
- 3: C1-N2-C3-C4 66°; N2-C3-C4-N5 106°; C4-N5-O6-H16 -179°; C1-N2-C7-C8 34° | 6.2
- 4: C1-N2-C3-C4 -175°; N2-C3-C4-N5 86°; C4-N5-O6-H16 178°; C1-N2-C7-C8 24° | 7.7
- 5: C1-N2-C3-C4 -65°; N2-C3-C4-N5 -83°; C4-N5-O6-H16 -178°; C1-N2-C7-C8 27° | 8.2

O=[N+]([O-])c1ccc2cccc(CO)c2c1

- 1: O1-N2-C4-C5 -4°; C10-C11-C12-O13 116°; C11-C12-O13-H23 -55° | 0.0
- 2: O1-N2-C4-C5 179°; C10-C11-C12-O13 0°; C11-C12-O13-H23 -179° | 1.8
- 3: O1-N2-C4-C5 179°; C10-C11-C12-O13 7°; C11-C12-O13-H23 71° | 2.5

OCC/C(=C/c1cnnnc1)c1nccc2nc[nH]c12

- 1: H21-O1-C2-C3 -44°; O1-C2-C3-C4 78°; C2-C3-C4-C5 93°; C4-C5-C6-C7 -147°; C3-C4-C12-N13 50°; hydrogen bond O1-H···N13 1.88 Å | 0.0
- 2: H21-O1-C2-C3 -65°; O1-C2-C3-C4 -49°; C2-C3-C4-C5 -82°; C4-C5-C6-C7 35°; C3-C4-C12-N13 65° | 10.7
- 3: H21-O1-C2-C3 -67°; O1-C2-C3-C4 178°; C2-C3-C4-C5 114°; C4-C5-C6-C7 147°; C3-C4-C12-N13 -48° | 11.6
- 4: H21-O1-C2-C3 -47°; O1-C2-C3-C4 95°; C2-C3-C4-C5 141°; C4-C5-C6-C7 147°; C3-C4-C12-N13 -42°; hydrogen bond O1-H···N13 2.00 Å | 11.9

CC#CC/C(O)=C/CO

- 1: C3-C4-C5-O6 178°; C4-C5-O6-H15 169°; C5-C7-C8-O9 38°; C7-C8-O9-H19 63°; hydrogen bond O6-H···O9 1.89 Å | 0.0
- 2: C3-C4-C5-O6 178°; C4-C5-O6-H15 175°; C5-C7-C8-O9 15°; C7-C8-O9-H19 -170°; hydrogen bond O6-H···O9 1.81 Å | 3.8
- 3: C3-C4-C5-O6 179°; C4-C5-O6-H15 179°; C5-C7-C8-O9 5°; C7-C8-O9-H19 -175°; hydrogen bond O6-H···O9 1.81 Å | 4.0
- 4: C3-C4-C5-O6 -68°; C4-C5-O6-H15 167°; C5-C7-C8-O9 41°; C7-C8-O9-H19 60°; hydrogen bond O6-H···O9 1.91 Å | 5.5
- 5: C3-C4-C5-O6 64°; C4-C5-O6-H15 170°; C5-C7-C8-O9 39°; C7-C8-O9-H19 62°; hydrogen bond O6-H···O9 1.90 Å | 6.9

CC#CC/C(O)=C\CO

- 1: C3-C4-C5-O6 119°; C4-C5-O6-H15 -179°; C5-C7-C8-O9 98°; C7-C8-O9-H19 -62° | 0.0
- 2: C3-C4-C5-O6 -35°; C4-C5-O6-H15 19°; C5-C7-C8-O9 65°; C7-C8-O9-H19 47° | 1.7
- 3: C3-C4-C5-O6 33°; C4-C5-O6-H15 -17°; C5-C7-C8-O9 70°; C7-C8-O9-H19 42° | 1.7
- 4: C3-C4-C5-O6 78°; C4-C5-O6-H15 -175°; C5-C7-C8-O9 -115°; C7-C8-O9-H19 50° | 4.5

O=C(O)CCC(=O)/C=C/B(O)O

- 1: O1-C2-O3-H13 0°; O1-C2-C4-C5 91°; C2-C4-C5-C6 180°; C4-C5-C6-O7 -1°; C5-C6-C8-C9 179° | 0.0
- 2: O1-C2-O3-H13 0°; O1-C2-C4-C5 -7°; C2-C4-C5-C6 179°; C4-C5-C6-O7 94°; C5-C6-C8-C9 -3° | 2.5
- 3: O1-C2-O3-H13 -3°; O1-C2-C4-C5 111°; C2-C4-C5-C6 -59°; C4-C5-C6-O7 100°; C5-C6-C8-C9 -6° | 7.9
- 4: O1-C2-O3-H13 0°; O1-C2-C4-C5 101°; C2-C4-C5-C6 180°; C4-C5-C6-O7 -2°; C5-C6-C8-C9 2° | 8.9